Bond dissociation enthalpies, computed (gas phase, 298.15 K, ±0.5 kcal/mol)

Clc1ccno1

bond	radicals formed	bond dissociation enthalpy (kcal/mol)
C-Cl	[Cl] + [c]1ccno1	99.3
C-H	Clc1[c]cno1 + [H]	122.6
C-H	Clc1c[c]no1 + [H]	116.7

C=CC(SC=CC=O)C1CO1

bond	radicals formed	bond dissociation enthalpy (kcal/mol)
C-C	[CH]=C + O=CC=CS[CH]C1CO1	92.5
C-S	C=C[CH]C1CO1 + O=CC=C[S]	54.9
C-S	C=CC([S])C1CO1 + [CH]=CC=O	89.2
C-C	[CH]=CSC(C=C)C1CO1 + [CH]=O	99.2
C-C	C=C[CH]SC=CC=O + [CH]1CO1	77.8
C-H	[CH]=CC(SC=CC=O)C1CO1 + [H]	111.1
C-H	C=[C]C(SC=CC=O)C1CO1 + [H]	108.9
C-H	C=C[C](SC=CC=O)C1CO1 + [H]	82.4
C-H	C=CC(S[C]=CC=O)C1CO1 + [H]	104.5
C-H	C=CC(SC=[C]C=O)C1CO1 + [H]	113.5
C-H	C=CC(SC=C[C]=O)C1CO1 + [H]	90.2
C-H	C=CC(SC=CC=O)[C]1CO1 + [H]	103.0
C-H	C=CC(SC=CC=O)C1[CH]O1 + [H]	104.3

NC(CCO)C(=O)NCB(O)O

bond	radicals formed	bond dissociation enthalpy (kcal/mol)
C-N	[NH2] + O=C([CH]CCO)NCB(O)O	86.5
C-C	N[CH]C(=O)NCB(O)O + [CH2]CO	75.1
C-C	[CH2]C(N)C(=O)NCB(O)O + [CH2]O	88.6
C-O	[CH2]CC(N)C(=O)NCB(O)O + [OH]	96.1
C-C	N[CH]CCO + O=[C]NCB(O)O	85.8
C-N	NC([C]=O)CCO + [NH]CB(O)O	99.2
C-N	[NH]C(=O)C(N)CCO + [CH2]B(O)O	98.5
C-B	[CH2]NC(=O)C(N)CCO + O[B]O	98.1
B-O	NC(CCO)C(=O)NC[B]O + [OH]	149.1
N-H	[NH]C(CCO)C(=O)NCB(O)O + [H]	102.6
C-H	N[C](CCO)C(=O)NCB(O)O + [H]	85.0
C-H	NC([CH]CO)C(=O)NCB(O)O + [H]	98.0
C-H	NC(C[CH]O)C(=O)NCB(O)O + [H]	98.2
O-H	NC(CC[O])C(=O)NCB(O)O + [H]	109.6
N-H	NC(CCO)C(=O)[N]CB(O)O + [H]	108.8
C-H	NC(CCO)C(=O)N[CH]B(O)O + [H]	85.1
O-H	NC(CCO)C(=O)NCB([O])O + [H]	114.9

C#CCC(=O)N(C)Cc1ccccc1

bond	radicals formed	bond dissociation enthalpy (kcal/mol)
C-C	[C]#C + [CH2]C(=O)N(C)Cc1ccccc1	120.8
C-C	C#C[CH2] + CN([C]=O)Cc1ccccc1	73.2
C-N	C#CC[C]=O + C[N]Cc1ccccc1	93.0
C-N	C#CCC(=O)[N]Cc1ccccc1 + [CH3]	89.9
C-N	C#CCC(=O)[N]C + [CH2]c1ccccc1	78.5
C-C	C#CCC(=O)N([CH2])C + [c]1ccccc1	96.8
C-H	[C]#CCC(=O)N(C)Cc1ccccc1 + [H]	133.5
C-H	C#C[CH]C(=O)N(C)Cc1ccccc1 + [H]	87.6
C-H	C#CCC(=O)N([CH2])Cc1ccccc1 + [H]	93.3
C-H	C#CCC(=O)N(C)[CH]c1ccccc1 + [H]	85.3
C-H	C#CCC(=O)N(C)Cc1[c]cccc1 + [H]	112.5
C-H	C#CCC(=O)N(C)Cc1c[c]ccc1 + [H]	112.5
C-H	C#CCC(=O)N(C)Cc1cc[c]cc1 + [H]	112.8

COP(=O)(OC)OCC(=O)OCSC

bond	radicals formed	bond dissociation enthalpy (kcal/mol)
C-O	[CH3] + COP([O])(=O)OCC(=O)OCSC	91.1
O-P	C[O] + CO[P](=O)OCC(=O)OCSC	112.9
O-P	CO[P](=O)OC + CSCOC(=O)C[O]	114.2
C-O	COP([O])(=O)OC + [CH2]C(=O)OCSC	85.5
C-C	[CH2]OP(=O)(OC)OC + CSCO[C]=O	91.0
C-O	COP(=O)(OC)OC[C]=O + CSC[O]	97.1
C-O	COP(=O)(OC)OCC([O])=O + [CH2]SC	83.5
C-S	[CH2]OC(=O)COP(=O)(OC)OC + C[S]	72.0
C-S	COP(=O)(OC)OCC(=O)OC[S] + [CH3]	73.5
C-H	[CH2]OP(=O)(OC)OCC(=O)OCSC + [H]	99.5
C-H	COP(=O)(OC)O[CH]C(=O)OCSC + [H]	93.1
C-H	COP(=O)(OC)OCC(=O)O[CH]SC + [H]	94.9
C-H	[CH2]SCOC(=O)COP(=O)(OC)OC + [H]	94.8

C=CCC(O)CC(F)(F)F

bond	radicals formed	bond dissociation enthalpy (kcal/mol)
C-C	[CH]=C + [CH2]C(O)CC(F)(F)F	102.3
C-C	[CH2]C=C + O[CH]CC(F)(F)F	72.6
C-O	C=CC[CH]CC(F)(F)F + [OH]	95.7
C-C	C=CC[CH]O + [CH2]C(F)(F)F	88.6
C-C	[CH2]C(O)CC=C + F[C](F)F	101.0
C-F	C=CCC(O)C[C](F)F + [F]	126.7
C-H	[CH]=CCC(O)CC(F)(F)F + [H]	111.1
C-H	C=[C]CC(O)CC(F)(F)F + [H]	108.1
C-H	C=C[CH]C(O)CC(F)(F)F + [H]	87.7
C-H	C=CC[C](O)CC(F)(F)F + [H]	93.5
O-H	C=CCC([O])CC(F)(F)F + [H]	107.8
C-H	C=CCC(O)[CH]C(F)(F)F + [H]	102.5

FC(F)(F)OC1CCCCO1

bond	radicals formed	bond dissociation enthalpy (kcal/mol)
C-F	[F] + F[C](F)OC1CCCCO1	127.6
C-O	F[C](F)F + [O]C1CCCCO1	103.5
C-O	[O]C(F)(F)F + [CH]1CCCCO1	102.1
C-H	FC(F)(F)O[C]1CCCCO1 + [H]	98.3
C-H	FC(F)(F)OC1[CH]CCCO1 + [H]	101.1
C-H	FC(F)(F)OC1C[CH]CCO1 + [H]	99.7
C-H	FC(F)(F)OC1CC[CH]CO1 + [H]	100.3
C-H	FC(F)(F)OC1CCC[CH]O1 + [H]	97.7

O=C(O)C1CC(Cl)CCC1=O

bond	radicals formed	bond dissociation enthalpy (kcal/mol)
C-O	O=[C]C1CC(Cl)CCC1=O + [OH]	110.1
C-C	O=[C]O + O=C1[CH]CC(Cl)CC1	82.9
C-Cl	O=C(O)C1C[CH]CCC1=O + [Cl]	85.4
O-H	[O]C(=O)C1CC(Cl)CCC1=O + [H]	111.0
C-H	O=C(O)[C]1CC(Cl)CCC1=O + [H]	86.7
C-H	O=C(O)C1[CH]C(Cl)CCC1=O + [H]	98.5
C-H	O=C(O)C1C[C](Cl)CCC1=O + [H]	98.0
C-H	O=C(O)C1CC(Cl)[CH]CC1=O + [H]	98.2
C-H	O=C(O)C1CC(Cl)C[CH]C1=O + [H]	90.9